## Reaction thermochemistry (calculated, gas phase, 298.15 K, ±4 kJ/mol)

reaction: type | heat of reaction (kJ/mol) | Gibbs energy of reaction (kJ/mol)
C=COCC(=C)c1ccc(F)cc1 + 1,3-butadiene, C=CC=C ⇌ C=COCC1(c2ccc(F)cc2)CC=CCC1: Diels-Alder reaction with 1,3-butadiene | -160 | -96
C=COCC(=C)c1ccc(F)cc1 + 1,3-butadiene, C=CC=C ⇌ C=C(COC1CC=CCC1)c1ccc(F)cc1: Diels-Alder reaction with 1,3-butadiene | -161 | -97
C=COCC(=C)c1ccc(N)cc1 + 1,3-butadiene, C=CC=C ⇌ C=C(COC1CC=CCC1)c1ccc(N)cc1: Diels-Alder reaction with 1,3-butadiene | -161 | -97
C=COCC(=C)c1ccc(N)cc1 + nitric acid, O[N+](=O)[O-] ⇌ C=COCC(=C)c1ccc(N)c([N+](=O)[O-])c1 + water, O: nitration of the aromatic ring with nitric acid | -136 | -128
C=COCC(=C)c1ccc(OC)cc1 + chlorine, ClCl ⇌ C=COCC(=C)c1ccc(OCCl)cc1 + hydrogen chloride, Cl: chlorination of a saturated carbon | -126 | -122
C=COCC(=C)c1ccc(OC)cc1 + water, O ⇌ C=C(COCCO)c1ccc(OC)cc1: addition of water to the C=C bond | -30 | 18
C=COCC(=C)c1ccc([N+](=O)[O-])cc1 + water, O ⇌ C=COCC(CO)c1ccc([N+](=O)[O-])cc1: addition of water to the C=C bond | -31 | 16
C=COCC(=C)c1ccc([N+](=O)[O-])cc1 + methane, C ⇌ C=C(C)c1ccc([N+](=O)[O-])cc1 + methyl vinyl ether, C=COC: exchange of groups with methane | 15 | 5
C=COCC(=C)c1cccs1 + nitric acid, O[N+](=O)[O-] ⇌ C=COCC(=C)c1cc([N+](=O)[O-])cs1 + water, O: nitration of the aromatic ring with nitric acid | -124 | -119
C=COCC(=C)c1cccs1 + chlorine, ClCl ⇌ C=COCC(=C)c1sccc1Cl + hydrogen chloride, Cl: chlorination of the aromatic ring | -113 | -111
C=COCC(=C)c1ccncc1 + water, O ⇌ C=COCC(CO)c1ccncc1: addition of water to the C=C bond | -32 | 15
C=COCC(=C)c1ccncc1 + hydrogen, [H][H] ⇌ C=C(COCC)c1ccncc1: hydrogenation of the C=C bond | -115 | -80